Bond dissociation enthalpies, calculated (gas phase, 298.15 K, machine-learned potential, ±0.5 kcal/mol)

N#CCC=Cc1cccc(Cl)c1

bond	radicals formed	bond dissociation enthalpy (kcal/mol)
C-H	N#C[CH]C=Cc1cccc(Cl)c1 + [H]	77.6
C-C	[CH2]C#N + [CH]=Cc1cccc(Cl)c1	94.0
C-Cl	N#CCC=Cc1c[c]ccc1 + [Cl]	96.8
C-C	[C]#N + [CH2]C=Cc1cccc(Cl)c1	101.1
C-H	N#CCC=[C]c1cccc(Cl)c1 + [H]	105.3
C-H	N#CC[C]=Cc1cccc(Cl)c1 + [H]	110.2
C-H	N#CCC=Cc1c[c]cc(Cl)c1 + [H]	113.1
C-H	N#CCC=Cc1[c]c(Cl)ccc1 + [H]	113.6
C-H	N#CCC=Cc1[c]ccc(Cl)c1 + [H]	113.8
C-H	N#CCC=Cc1cc[c]c(Cl)c1 + [H]	114.9
C-C	[CH]=CCC#N + Clc1c[c]ccc1	117.7

NC(CC(=O)O)CC(=O)O

bond	radicals formed	bond dissociation enthalpy (kcal/mol)
C-C	N[CH]CC(=O)O + [CH2]C(=O)O	79.9
C-N	[NH2] + O=C(O)C[CH]CC(=O)O	88.5
C-H	N[C](CC(=O)O)CC(=O)O + [H]	92.8
C-C	[CH2]C(N)CC(=O)O + O=[C]O	94.0
C-H	NC([CH]C(=O)O)CC(=O)O + [H]	95.9
N-H	[NH]C(CC(=O)O)CC(=O)O + [H]	101.7
C-O	NC(C[C]=O)CC(=O)O + [OH]	109.8
O-H	NC(CC([O])=O)CC(=O)O + [H]	111.0